Enthalpies of isomers (computed, isolated molecules, 298.15 K, from a machine-learned potential, ±0.2 kcal/mol)

**C5H6O4**

isomer              enthalpy above the lowest of these (kcal/mol)
CC(=O)O/C=C\C(=O)O  2.2
CC(=O)O/C=C/C(=O)O  0.0

**C18H27O2P**

isomer                                          enthalpy above the lowest of these (kcal/mol)
CP(C)c1ccc(CO[C@@H]2COC[C@@H]3CCCC[C@@H]32)cc1  7.3
CP(C)c1ccc(CO[C@@H]2COC[C@H]3CCCC[C@H]32)cc1    2.2
CP(C)c1ccc(CO[C@@H]2COC[C@H]3CCCC[C@@H]32)cc1   1.0
CP(C)c1ccc(CO[C@@H]2COC[C@@H]3CCCC[C@H]32)cc1   0.0